Calculated heats of reaction (gas phase, 298.15 K, ±0.02 eV):

{"reaction": "CCC=NCOC + C = C=NCOC + CCC", "type": "exchange of groups with methane", "reaction_enthalpy_ev": 0.361}